## Heats of reaction, calculated (isolated molecules, 298.15 K, ±0.6 kcal/mol)

reaction	type	reaction enthalpy (kcal/mol)	Gibbs energy of reaction (kcal/mol)
Cc1ncn(CN)n1 + nitric acid (O[N+](=O)[O-]) -> Cc1nc([N+](=O)[O-])n(CN)n1 + water (O)	nitration of the aromatic ring with nitric acid	-22.5	-20.8
NCCNC(=O)CCO + chlorine (ClCl) -> NCCNC(=O)C(Cl)CO + hydrogen chloride (Cl)	chlorination of a saturated carbon	-27.7	-26.9
CC(C)c1cc[nH]n1 + chlorine (ClCl) -> CC(C)(Cl)c1cc[nH]n1 + hydrogen chloride (Cl)	chlorination of a saturated carbon	-31.9	-30.9